Calculated positions (Å), a relaxed molecule. Atoms in the order of the SMILES, hydrogens last

18
C4H9O4P
C 2.758 -1.205 -1.278
C 1.245 -1.409 -1.245
C 0.516 -0.149 -0.901
C -0.209 -0.017 0.201
O -0.809 1.202 0.502
P -2.047 1.243 1.477
O -2.002 0.324 2.605
O -2.127 2.776 1.827
O -3.263 1.061 0.493
H 3.030 -0.427 -1.992
H 3.269 -2.121 -1.568
H 3.125 -0.901 -0.298
H 0.991 -2.185 -0.522
H 0.909 -1.763 -2.222
H 0.608 0.701 -1.567
H -0.360 -0.792 0.940
H -1.612 2.989 2.610
H -4.021 0.675 0.939

Bonds of each atom but hydrogen, with their lengths:
C1: C2 1.527, H10 1.090, H11 1.088, H12 1.090
C2: C1 1.527, C3 1.496, H13 1.091, H14 1.092
C3: C2 1.496, C4 1.326, H15 1.084
C4: C3 1.326, O5 1.392, H16 1.081
O5: C4 1.392, P6 1.576
P6: O5 1.576, O7 1.456, O8 1.574, O9 1.575
O7: P6 1.456
O8: P6 1.574, H17 0.961
O9: P6 1.575, H18 0.960

Double bonds: C3=C4, P6=O7

SMILES: CC/C=C/OP(=O)(O)O